# Conformers (calculated, gas phase, atoms numbered as in the SMILES, hydrogens last, ±0.1 kcal/mol)

## C1CNCC[C@@H]2[C@H](C1)CS[C@@H]1CNCC[C@H]21

conformer: shape, relative energy (kcal/mol)
- 1: differs in other angles, 0.00
- 2: differs in other angles, 2.72
- 3: differs in other angles, 2.98
- 4: differs in other angles, 4.16
- 5: differs in other angles, 4.24

## C1CNCC[C@@H]2COC[C@@H]2C1

- 1: differs in other angles, 0.00
- 2: differs in other angles, 1.10
- 3: differs in other angles, 2.97
- 4: differs in other angles, 3.61

## C1CNCC[C@@H]2COC[C@H]2C1

- 1: differs in other angles, 0.00
- 2: differs in other angles, 1.14
- 3: differs in other angles, 1.75
- 4: differs in other angles, 2.24